Enthalpies of isomers, computed (gas phase, 298.15 K):

C8H10O3 (±0.02 eV)

isomer: enthalpy above the lowest of these (eV)
- COc1ccc(COO)cc1: 1.889
- c1coc(COC[C@H]2CO2)c1: 1.221
- CC(=O)COCc1ccco1: 0.000

C12H15NO2 (±0.03 eV)

- CC(C)/C=C/C(=O)OCc1ccncc1: 0.057
- Cc1ccc(COC(=O)/C=C/CN)cc1: 0.000

C13H13NO (±0.011 eV)

- Cc1ccc(/C=C\C(=O)CCC#N)cc1: 0.163
- Cc1ccc(/C=C/C(=O)CCC#N)cc1: 0.000